# Reaction enthalpies from bond strengths, calculated (isolated molecules, 298.15 K, bond dissociation enthalpies in kJ/mol, from a machine-learned potential, ±3 kJ/mol)

CCCOc1cccc(OC(C)=O)c1 + chlorine, ClCl -> CC(=O)OCl + CCCOc1cccc(Cl)c1; broken O-C in CCCOc1cccc(OC(C)=O)c1 417, Cl-Cl in chlorine, ClCl 242; formed O-Cl in CC(=O)OCl 197, C-Cl in CCCOc1cccc(Cl)c1 405; ΔH 659 - 602 = 57 kJ/mol

FC(F)(F)C1CCN(Cc2ccccc2)CC1 + ammonia, N -> NN1CCC(C(F)(F)F)CC1 + toluene, Cc1ccccc1; broken N-C in FC(F)(F)C1CCN(Cc2ccccc2)CC1 295, N-H in ammonia, N 449; formed N-N in NN1CCC(C(F)(F)F)CC1 271, C-H in toluene, Cc1ccccc1 375; ΔH 744 - 646 = 98 kJ/mol

CC(C)(F)CCc1ccccc1 + water, O -> phenol, Oc1ccccc1 + CCC(C)(C)F; broken C-C in CC(C)(F)CCc1ccccc1 429, O-H in water, O 496; formed C-O in phenol, Oc1ccccc1 466, C-H in CCC(C)(C)F 424; ΔH 925 - 890 = 35 kJ/mol

COC(O)(Cc1ccc(C)cc1)C(C)C + hydrogen fluoride, F -> CC(C)F + COC(O)Cc1ccc(C)cc1; broken C-C in COC(O)(Cc1ccc(C)cc1)C(C)C 363, F-H in hydrogen fluoride, F 570; formed C-F in CC(C)F 482, C-H in COC(O)Cc1ccc(C)cc1 409; ΔH 933 - 891 = 42 kJ/mol